# Proton affinities (calculated, gas phase, 298.15 K, from a machine-learned potential, ±2 kJ/mol)

## Oc1cnc(F)o1

ion formed: atom; proton affinity (kJ/mol)
Oc1c[nH+]c(F)o1: N; 847
[OH2+]c1cnc(F)o1: O; 647

## C=C=CC(=O)O

C=C=CC(O)=[OH+]: O; 822

## NC(=O)COC(=S)CC(N)=O

NC(=O)COC(=S)CC(N)=[OH+]: O; 933
NC(=O)CC(=S)OCC(N)=[OH+]: O; 933

## NC(=O)c1ccc2cc(-c3ccccc3)oc2c1

NC(=[OH+])c1ccc2cc(-c3ccccc3)oc2c1: O; 916

## O=CCC=C=Cc1ccncc1

O=CCC=C=Cc1cc[nH+]cc1: N; 974
[OH+]=CCC=C=Cc1ccncc1: O; 804

## CCN1CCC(N)CC1=O

CCN1CCC(N)CC1=[OH+]: O; 944
CCN1CCC([NH3+])CC1=O: N; 911

## COc1cc(F)cs1

C[OH+]c1cc(F)cs1: O; 737

## O=S(=O)(Nc1ccc[nH]1)C1CCCCN1

O=S(=O)(Nc1ccc[nH]1)C1CCCC[NH2+]1: N; 941

## benzyloxirane (c1ccc(CC2CO2)cc1)

c1ccc(CC2C[OH+]2)cc1: O; 839

## CC(C)(C)C(=O)C(=O)Cl

CC(C)(C)C(=[OH+])C(=O)Cl: O; 765
CC(C)(C)C(=O)C(=[OH+])Cl: O; 745